**Calculated geometry (isolated molecules, Å, at the energy minimum)**

50
C15H29N3O2S
O 1.209 1.862 -2.734
O 0.961 3.273 -0.697
H 0.705 -2.246 -1.767
C -2.574 -0.554 0.067
H 6.322 1.538 0.493
S 1.167 1.996 -1.311
C -5.995 -1.147 0.815
C 4.374 0.980 0.814
H 4.607 1.090 1.874
H -0.416 0.215 -3.310
H 0.170 0.876 0.428
H -1.977 0.294 -2.507
H -3.096 -0.241 -0.837
H -6.887 -0.590 1.066
C -1.255 -1.252 -0.275
H 2.464 1.949 1.247
H -0.991 1.563 -0.700
C -1.061 -0.287 -2.593
H 4.153 -0.066 0.607
H 1.506 -0.776 -2.318
H -3.743 -2.340 0.297
H 0.356 -2.227 0.804
N 5.476 1.460 -0.054
C 0.949 -1.218 -1.493
C 3.208 1.889 0.456
N 5.161 2.812 -0.489
H -6.121 -2.055 0.240
H -4.694 0.180 1.773
N 2.566 1.370 -0.751
H -2.374 0.352 0.651
H 4.225 3.635 1.198
H -1.318 -1.272 -2.986
H 3.377 3.931 -0.334
C -3.507 -1.449 0.890
H -2.619 -1.014 2.796
C -2.803 -1.895 2.171
C -4.787 -0.736 1.196
C -0.567 -1.691 1.021
H -1.677 -3.507 1.310
H -1.506 -2.168 -0.826
C -0.347 -0.441 -1.246
H 3.178 1.080 -1.499
H 1.600 -1.239 -0.622
H -0.976 -2.865 2.784
H 4.931 2.733 -1.472
C -1.480 -2.581 1.860
C 3.953 3.205 0.232
H -3.457 -2.557 2.741
C -0.096 0.945 -0.628
H -0.294 -0.812 1.615
SMILES: C=C[C@@H]1CCC[C@H](C(C)(C)CS(=O)(=O)NC2CNNC2)C1

28
C9H18O
H -2.814 -1.582 1.001
H 0.656 -0.785 2.165
C -0.118 0.063 -0.428
C -0.492 1.523 -0.178
C 1.992 0.968 -1.448
H -0.707 0.325 2.338
H -0.144 1.837 0.815
H -0.491 -0.182 -1.430
H 1.809 3.089 -1.863
O 0.059 2.388 -1.156
C -0.420 -2.357 0.180
H 1.719 -1.051 -0.744
C -2.326 -0.800 0.418
H 1.814 0.155 0.529
H -0.628 -2.559 -0.872
H -0.997 -3.063 0.779
H 0.635 -2.555 0.363
C 1.408 -0.045 -0.467
H -1.567 1.674 -0.229
H -0.922 -1.392 2.651
C -0.805 -0.923 0.549
H 1.828 2.670 -0.140
C -0.416 -0.671 2.006
H 1.700 0.708 -2.467
C 1.473 2.356 -1.131
H 3.082 0.963 -1.403
H -2.694 0.158 0.783
H -2.637 -0.912 -0.622
SMILES: CC(C)(C)[C@@H]1CCCOC1

37
C16H17N3O
C -2.377 -4.499 0.092
H -4.859 -2.298 -0.580
C -1.269 -3.623 0.021
C 0.908 -1.961 -0.101
H 2.750 1.531 2.547
H -2.206 -5.543 0.315
C 0.495 0.804 -0.652
C 0.889 1.204 0.760
H 1.615 2.886 2.716
C -3.646 -4.024 -0.122
H -0.216 1.748 -2.444
H -0.009 1.595 1.268
C 0.019 2.019 -1.415
C 1.089 3.100 -1.375
C 2.562 4.416 0.066
H 1.233 0.338 1.323
H -4.492 -4.694 -0.068
H 1.351 0.360 -1.165
H 1.804 -1.361 -0.129
H -2.950 -0.742 -0.709
C -2.796 -1.787 -0.486
C -3.854 -2.659 -0.413
N 1.107 -3.281 0.174
H 0.244 -5.112 0.452
N 1.964 2.186 0.735
C -1.482 -2.259 -0.268
O -0.591 -0.117 -0.623
H 3.251 3.156 2.075
H 1.977 2.778 -1.919
C 1.501 3.399 0.068
N 3.380 5.233 0.041
H 0.640 3.835 0.606
C 0.063 -4.066 0.231
H 0.728 4.017 -1.840
C -0.334 -1.419 -0.327
H -0.902 2.378 -0.949
C 2.415 2.461 2.093
SMILES: CN1C[C@@H](Oc2cncc3ccccc23)CC[C@@H]1C#N

37
C16H17N3O
C -3.138 1.667 -1.907
N -3.544 0.428 -1.760
H -2.965 -1.527 -1.376
C 0.888 2.808 -1.438
C -0.444 -1.089 1.385
H 1.707 -2.182 2.521
C -0.819 1.109 -1.441
C -1.790 2.083 -1.768
C -0.548 -1.964 0.148
C 0.892 0.393 2.683
C 3.220 -0.943 1.810
C -0.077 3.784 -1.777
C -1.392 3.431 -1.937
H -1.169 -0.277 1.326
H -3.895 2.404 -2.150
H -1.540 -2.423 0.128
H 2.658 -3.186 0.482
N 4.279 -0.496 1.929
H 0.227 4.813 -1.906
C 1.889 -1.544 1.637
O -0.345 -1.201 -1.045
H 0.678 -0.138 3.623
H 1.919 3.104 -1.307
H -2.139 4.171 -2.191
H 1.862 0.877 2.769
C -1.274 -0.226 -1.297
C 0.532 1.494 -1.272
C 0.523 -3.035 0.160
C -2.606 -0.511 -1.465
H 2.161 -1.787 -0.470
N 0.878 -0.498 1.533
H 0.498 -3.588 -0.778
C 1.894 -2.415 0.379
H 0.135 1.161 2.539
H -0.711 -1.705 2.262
H 1.258 0.745 -0.994
H 0.297 -3.736 0.967
SMILES: CN1C[C@@H](Oc2cncc3ccccc23)CC[C@H]1C#N

22
C7H10N2O2S
C 0.821 1.872 0.807
C -0.483 0.724 2.443
H -2.083 -3.305 -0.472
N -0.878 -0.193 1.557
H 0.184 0.620 -2.251
H 1.491 2.669 0.514
H -1.072 -2.900 0.951
C 0.926 1.030 -1.563
H 1.049 2.085 -1.807
C -0.426 -0.069 0.314
O 0.215 -1.956 -1.361
S -0.968 -1.345 -0.816
H -0.863 0.608 3.449
O -1.938 -0.785 -1.712
C 0.419 0.941 -0.147
H 0.667 2.484 2.867
H -2.629 -2.056 0.694
H 2.633 0.558 -2.566
N 2.238 0.386 -1.651
C 0.368 1.769 2.114
H 2.103 -0.617 -1.581
C -1.774 -2.521 0.217
SMILES: CS(=O)(=O)c1ncccc1CN

23
C10H12O
C -1.310 2.204 -0.429
C -0.832 0.942 1.814
H -0.675 3.092 -0.357
C -0.039 0.205 -0.350
H 0.868 1.083 -2.080
C -1.246 1.598 -1.842
H -2.317 2.500 -0.137
C -0.073 0.602 -1.800
H 2.705 -2.484 0.680
O 1.283 -1.706 -0.614
C 0.607 -0.883 0.234
C -0.745 1.106 0.435
H 0.999 -1.902 2.094
H -0.208 -0.248 -2.467
H 2.420 -3.342 -0.850
H -1.383 1.643 2.426
H 1.240 -3.474 0.472
C 1.945 -2.811 -0.032
C 0.521 -1.063 1.613
C -0.198 -0.150 2.389
H -2.169 1.049 -2.034
H -0.257 -0.309 3.456
H -1.137 2.350 -2.621
SMILES: COc1cccc2c1CCC2